## Deprotonation enthalpies, calculated (isolated molecules, 298.15 K, ±0.5 kcal/mol)

### O=C(O)N1CCC(C(F)(F)F)CC1

| ion formed | atom | deprotonation enthalpy (kcal/mol) |
| --- | --- | --- |
| O=C([O-])N1CCC(C(F)(F)F)CC1 | O | 339.3 |

### O=C(O)N1CCC(C2CC2)CC1

| ion formed | atom | deprotonation enthalpy (kcal/mol) |
| --- | --- | --- |
| O=C([O-])N1CCC(C2CC2)CC1 | O | 345.1 |

### O=C(O)N1CCC(CO)CC1

| ion formed | atom | deprotonation enthalpy (kcal/mol) |
| --- | --- | --- |
| O=C([O-])N1CCC(CO)CC1 | O | 343.0 |
| O=C(O)N1CCC(C[O-])CC1 | O | 366.7 |

### O=C(O)N1CCC(Cc2ccccc2)CC1

| ion formed | atom | deprotonation enthalpy (kcal/mol) |
| --- | --- | --- |
| O=C([O-])N1CCC(Cc2ccccc2)CC1 | O | 344.1 |

### O=C(O)N1CCC(Cl)CC1

| ion formed | atom | deprotonation enthalpy (kcal/mol) |
| --- | --- | --- |
| O=C([O-])N1CCC(Cl)CC1 | O | 339.6 |

### O=C(O)N1CCC(O)CC1

| ion formed | atom | deprotonation enthalpy (kcal/mol) |
| --- | --- | --- |
| O=C([O-])N1CCC(O)CC1 | O | 342.5 |
| O=C(O)N1CCC([O-])CC1 | O | 364.9 |